Calculated conformers of CSC(=O)CC(=O)c1ccc(F)cc1 (gas phase, atoms numbered as in the SMILES, hydrogens last, machine-learned potential, ±0.004 eV):

conformer,shape,energy above the lowest (eV)
1,C1-S2-C3-O4 2°; S2-C3-C5-C6 78°; C3-C5-C6-O7 -105°; C5-C6-C8-C9 178°,0.000
2,C1-S2-C3-O4 1°; S2-C3-C5-C6 -148°; C3-C5-C6-O7 -115°; C5-C6-C8-C9 -175°,0.020
3,C1-S2-C3-O4 -1°; S2-C3-C5-C6 165°; C3-C5-C6-O7 -103°; C5-C6-C8-C9 177°,0.050